A relaxed molecule: calculated positions (pm); atoms in no particular order

atom x y z
C1 -13.2 234.1 193.6
O2 221.0 -174.4 -235.5
C3 -102.3 24.5 -267.4
O4 -49.7 -83.1 -205.8
F5 -193.1 -18.0 -352.6
C6 122.2 -157.4 97.5
C7 -152.5 60.5 185.3
H8 -236.8 -4.8 199.3
F9 -160.5 108.1 -180.8
C10 -133.9 192.4 238.4
H11 43.1 324.5 206.4
F12 -10.7 95.1 -333.4
H13 -78.7 -156.6 30.5
N14 207.8 -192.1 -6.0
O15 45.2 138.1 116.6
H16 -201.4 247.9 300.8
C17 2.9 -84.3 34.7
H18 85.0 47.6 -117.2
H19 289.7 -249.0 8.5
C20 169.1 -147.6 -130.9
C21 -41.5 33.0 112.9
C22 49.3 -55.1 -108.2
O23 138.9 -183.7 213.3

Bonds of each atom but hydrogen, with their lengths:
C1: C10 135.3, H11 107.3, O15 136.2
O2: C20 119.8
C3: O4 134.7, F5 131.6, F9 133.7, F12 133.2
O4: C3 134.7, C22 141.8
F5: C3 131.6
C6: N14 138.7, C17 153.4, O23 119.9
C7: H8 107.5, C10 143.4, C21 135.3
F9: C3 133.7
C10: C1 135.3, C7 143.4, H16 107.4
F12: C3 133.2
N14: C6 138.7, H19 100.8, C20 138.1
O15: C1 136.2, C21 136.3
C17: C6 153.4, H13 109.1, C21 147.8, C22 153.1
C20: O2 119.8, N14 138.1, C22 153.0
C21: C7 135.3, O15 136.3, C17 147.8
C22: O4 141.8, C17 153.1, H18 109.1, C20 153.0
O23: C6 119.9

Double bonds: O2=C20, C6=O23
Aromatic bonds: C1:C10, C1:O15, C7:C10, C7:C21, O15:C21

SMILES: O=C1NC(=O)[C@@H](c2ccco2)[C@@H]1OC(F)(F)F

Atoms in the order of the SMILES: O2, C20, N14, C6, O23, C17, C21, C7, C10, C1, O15, C22, O4, C3, F9, F5, F12